Reaction enthalpies from bond strengths (calculated, gas phase, 298.15 K, bond dissociation enthalpies in kJ/mol, from a machine-learned potential, ±2 kJ/mol):

NCN1CCN(C=O)CC1 + hydrogen bromide, Br -> O=CN1CCN(Br)CC1 + methylamine, CN: ΔH 102.8 kJ/mol
  broken: N-C in NCN1CCN(C=O)CC1 323.6, Br-H in hydrogen bromide, Br 364.7
  formed: N-Br in O=CN1CCN(Br)CC1 197.7, C-H in methylamine, CN 387.8